# Computed enthalpies of homolysis (isolated molecules, 298.15 K, machine-learned potential, ±2 kJ/mol)

## N#CC(N)CC=O

bond	radicals formed	enthalpy of homolysis (kJ/mol)
C-C	[C]#N + N[CH]CC=O	461.5
N-H	N#CC([NH])CC=O + [H] (hydrogen atom)	433.1
C-H	N#CC(N)[CH]C=O + [H] (hydrogen atom)	397.3
C-H	N#CC(N)C[C]=O + [H] (hydrogen atom)	377.6
C-C	[CH2]C(N)C#N + [CH]=O (formyl radical)	353.5
C-H	N#C[C](N)CC=O + [H] (hydrogen atom)	343.1
C-N	N#C[CH]CC=O + [NH2] (amino radical)	326.9
C-C	N#C[CH]N + [CH2]C=O	279.3

## N#CC(N)CCc1ccccc1

bond	radicals formed	enthalpy of homolysis (kJ/mol)
C-C	[C]#N + N[CH]CCc1ccccc1	474.2
C-H	N#CC(N)CCc1cc[c]cc1 + [H] (hydrogen atom)	472.6
C-H	N#CC(N)CCc1c[c]ccc1 + [H] (hydrogen atom)	470.9
C-H	N#CC(N)CCc1[c]cccc1 + [H] (hydrogen atom)	470.3
C-C	[CH2]CC(N)C#N + [c]1ccccc1 (phenyl radical)	433.8
N-H	N#CC([NH])CCc1ccccc1 + [H] (hydrogen atom)	428.6
C-H	N#CC(N)[CH]Cc1ccccc1 + [H] (hydrogen atom)	422.5
C-H	N#CC(N)C[CH]c1ccccc1 + [H] (hydrogen atom)	370.2
C-H	N#C[C](N)CCc1ccccc1 + [H] (hydrogen atom)	352.1
C-C	[CH2]C(N)C#N + [CH2]c1ccccc1 (benzyl radical)	336.0
C-N	N#C[CH]CCc1ccccc1 + [NH2] (amino radical)	329.3
C-C	N#C[CH]N + [CH2]Cc1ccccc1	317.8